A distorted molecule, computed positions (bohr) and forces (hartree/bohr, ±0.00018). Atoms in the order of the SMILES, hydrogens last

## CS[C@H]1CCC=C[C@H]1S(C)(=O)=O

Energy above the relaxed shape: 0.0963 hartree

26
positions, forces
C -0.403 -2.974 -4.806 -0.0004 -0.0001 0.0003
S 1.067 -0.382 -3.143 0.0000 0.0000 -0.0004
C 1.040 -1.634 0.076 -0.0004 -0.0002 -0.0003
C 3.709 -1.487 1.177 0.0160 -0.0238 -0.0113
C 4.622 1.244 1.304 0.0313 -0.0678 -0.0343
C 2.477 2.391 2.233 0.1562 0.2246 0.0499
C 0.239 2.274 2.721 -0.1557 -0.0614 0.0115
C -0.724 -0.272 1.920 -0.0301 -0.0138 0.0012
S -4.002 -0.149 1.031 0.0031 -0.0040 -0.0001
C -4.415 2.433 -1.041 0.0004 -0.0001 0.0006
O -5.356 0.446 3.307 -0.0001 0.0010 0.0005
O -4.571 -2.439 -0.314 -0.0019 -0.0007 -0.0014
H 0.727 -4.681 -4.615 0.0000 0.0002 0.0000
H -0.459 -2.429 -6.787 0.0001 0.0000 0.0000
H -2.308 -3.289 -4.108 0.0004 0.0000 0.0000
H 0.431 -3.592 -0.091 0.0004 0.0006 0.0004
H 4.988 -2.620 0.035 -0.0009 -0.0046 -0.0003
H 3.675 -2.285 3.082 0.0003 0.0005 0.0002
H 5.122 1.909 -0.588 -0.0023 0.0018 0.0009
H 6.345 1.361 2.429 -0.0072 0.0054 0.0046
H 3.235 4.817 3.019 -0.0172 -0.0611 -0.0206
H -1.088 3.534 3.633 0.0093 0.0039 -0.0004
H -0.926 -1.477 3.598 -0.0007 -0.0010 -0.0003
H -3.329 2.122 -2.750 0.0001 0.0000 -0.0002
H -3.838 4.157 -0.090 -0.0001 0.0003 -0.0002
H -6.435 2.466 -1.415 -0.0004 0.0002 -0.0001

Bond to hydrogen, length, relaxed length, force on H away from its neighbour:
C1–H13 2.056 2.056 -0.0002
C1–H14 2.055 2.055 0.0000
C1–H15 2.053 2.053 -0.0004
C3–H16 2.057 2.057 -0.0007
C4–H17 2.055 2.055 0.0021
C4–H18 2.066 2.066 0.0000
C5–H19 2.067 2.067 -0.0008
C5–H20 2.061 2.061 -0.0032
C6–H21 2.660 2.046 -0.0667
C7–H22 2.045 2.045 -0.0038
C8–H23 2.076 2.076 0.0004
C10–H24 2.049 2.049 0.0002
C10–H25 2.052 2.052 0.0001
C10–H26 2.055 2.055 0.0004